**Bonds broken and formed, computed (gas phase, 298.15 K, bond dissociation enthalpies in kJ/mol, from a machine-learned potential, ±2 kJ/mol)**

COC(=O)C1CN(C=O)CCO1 + O -> O=CN1CCOC(C(=O)O)C1 + CO
Broken: C-O in COC(=O)C1CN(C=O)CCO1 418.7, O-H in O 496.4
Formed: C-O in O=CN1CCOC(C(=O)O)C1 458.3, O-H in CO 438.1
ΔH = 915.1 - 896.4 = 18.7 kJ/mol